Calculated bond dissociation enthalpy by substituent (gas phase, 298.15 K, ±2 kJ/mol)

substituent  molecule             product                      bond dissociation enthalpy (kJ/mol)
acetoxy      CC(=O)ONC(=O)NC1CC1  CC(=O)ONC(=O)[N]C1CC1 + [H]  408.8
2-furyl      O=C(Nc1ccco1)NC1CC1  O=C([N]C1CC1)Nc1ccco1 + [H]  397.4
ethyl        CCNC(=O)NC1CC1       CCNC(=O)[N]C1CC1 + [H]       401.2
isopropyl    CC(C)NC(=O)NC1CC1    CC(C)NC(=O)[N]C1CC1 + [H]    401.3
H            NC(=O)NC1CC1         NC(=O)[N]C1CC1 + [H]         405.7
silyl        O=C(N[SiH3])NC1CC1   O=C([N]C1CC1)N[SiH3] + [H]   408.5

substituent      molecule                   product                            bond dissociation enthalpy (kJ/mol)
methoxycarbonyl  COC(=O)c1ccnc(C(N)=O)n1    COC(=O)c1[c]cnc(C(N)=O)n1 + [H]    486.5
aminomethyl      NCc1ccnc(C(N)=O)n1         NCc1[c]cnc(C(N)=O)n1 + [H]         478.7
hydroxy          NC(=O)c1nccc(O)n1          NC(=O)c1nc[c]c(O)n1 + [H]          487.1
fluoro           NC(=O)c1nccc(F)n1          NC(=O)c1nc[c]c(F)n1 + [H]          488.6
cyclopropyl      NC(=O)c1nccc(C2CC2)n1      NC(=O)c1nc[c]c(C2CC2)n1 + [H]      479.2
vinyl            C=Cc1ccnc(C(N)=O)n1        C=Cc1[c]cnc(C(N)=O)n1 + [H]        479.3
phenyl           NC(=O)c1nccc(-c2ccccc2)n1  NC(=O)c1nc[c]c(-c2ccccc2)n1 + [H]  473.7
trifluoromethyl  NC(=O)c1nccc(C(F)(F)F)n1   NC(=O)c1nc[c]c(C(F)(F)F)n1 + [H]   486.5
dimethylamino    CN(C)c1ccnc(C(N)=O)n1      CN(C)c1[c]cnc(C(N)=O)n1 + [H]      471.9
acetoxy          CC(=O)Oc1ccnc(C(N)=O)n1    CC(=O)Oc1[c]cnc(C(N)=O)n1 + [H]    480.3
mercapto         NC(=O)c1nccc(S)n1          NC(=O)c1nc[c]c(S)n1 + [H]          481.7
benzyl           NC(=O)c1nccc(Cc2ccccc2)n1  NC(=O)c1nc[c]c(Cc2ccccc2)n1 + [H]  479.2